## Vibrations, computed (gas phase, harmonic)

### C=C[C@@]1(OC(=O)[C@@H]2C[C@](N)([N+](=O)[O-])C[C@@H]2NC)CCNC1, C13H22N4O4

Harmonic vibrations (cm^-1): 30, 41, 45, 49, 62, 78, 84, 98, 120, 151, 156, 178, 203, 208, 230, 247, 270, 297, 301, 326, 341, 344, 376, 388, 421, 447, 455, 502, 518, 530, 583, 594, 680, 705, 721, 735, 754, 771, 794, 812, 820, 838, 854, 870, 887, 901, 918, 927, 931, 950, 973, 977, 1001, 1006, 1019, 1038, 1040, 1058, 1069, 1080, 1114, 1126, 1139, 1164, 1173, 1176, 1193, 1216, 1222, 1239, 1251, 1265, 1276, 1297, 1303, 1311, 1315, 1328, 1329, 1352, 1358, 1375, 1382, 1383, 1391, 1407, 1460, 1461, 1473, 1484, 1492, 1502, 1506, 1510, 1521, 1530, 1539, 1602, 1678, 1695, 1793, 2990, 3041, 3050, 3062, 3069, 3069, 3073, 3086, 3087, 3091, 3126, 3128, 3129, 3142, 3145, 3158, 3161, 3246, 3484, 3509, 3516, 3603
Zero-point energy: 228.9 kcal/mol
Entropy at 298.15 K (vibrations below 60 cm^-1 counted as 60): 627.1 J/(mol K)
Rotational constants (GHz): 0.635, 0.185, 0.165

### c1ccc(COCOCC2CCC2)cc1, C13H18O2

Harmonic vibrations (cm^-1): 12, 22, 30, 48, 89, 118, 127, 212, 220, 244, 311, 328, 360, 410, 428, 486, 537, 597, 622, 627, 690, 710, 758, 770, 779, 833, 862, 902, 905, 924, 934, 939, 952, 976, 990, 995, 1006, 1008, 1019, 1049, 1096, 1105, 1112, 1126, 1151, 1170, 1173, 1196, 1201, 1206, 1239, 1251, 1256, 1261, 1271, 1275, 1285, 1316, 1330, 1340, 1360, 1391, 1401, 1418, 1443, 1483, 1489, 1491, 1503, 1513, 1517, 1524, 1533, 1635, 1655, 2988, 3033, 3041, 3043, 3055, 3063, 3065, 3071, 3095, 3105, 3115, 3125, 3136, 3172, 3177, 3187, 3197, 3207
Zero-point energy: 180.7 kcal/mol
Entropy at 298.15 K (vibrations below 60 cm^-1 counted as 60): 502.0 J/(mol K)
Rotational constants (GHz): 1.200, 0.288, 0.254

### COc1ccc(/C(COC(F)(F)F)=N\O)cc1, C10H10F3NO3

Harmonic vibrations (cm^-1): 23, 30, 33, 63, 94, 112, 142, 177, 194, 242, 254, 298, 321, 334, 365, 416, 423, 440, 446, 472, 511, 521, 592, 624, 630, 646, 659, 684, 723, 764, 820, 827, 853, 898, 954, 975, 988, 1029, 1036, 1077, 1092, 1119, 1143, 1181, 1183, 1209, 1214, 1258, 1278, 1293, 1312, 1324, 1346, 1351, 1391, 1432, 1462, 1480, 1508, 1517, 1518, 1557, 1620, 1660, 1685, 3026, 3068, 3096, 3144, 3163, 3197, 3205, 3225, 3246, 3837
Zero-point energy: 124.4 kcal/mol
Entropy at 298.15 K (vibrations below 60 cm^-1 counted as 60): 529.5 J/(mol K)
Rotational constants (GHz): 0.611, 0.273, 0.203

### C=CC/N=C/CCl, C5H8ClN

Harmonic vibrations (cm^-1): 38, 78, 97, 138, 295, 304, 391, 469, 512, 651, 759, 854, 939, 942, 970, 1006, 1023, 1058, 1105, 1170, 1216, 1256, 1282, 1314, 1348, 1392, 1464, 1480, 1491, 1696, 1724, 2995, 3035, 3063, 3094, 3144, 3173, 3174, 3238
Zero-point energy: 76.3 kcal/mol
Entropy at 298.15 K (vibrations below 60 cm^-1 counted as 60): 379.0 J/(mol K)
Rotational constants (GHz): 9.694, 0.670, 0.666

### NC/C=C(/O)CC(=O)O, C5H9NO3

Harmonic vibrations (cm^-1): 70, 112, 137, 171, 218, 266, 354, 378, 414, 437, 490, 533, 604, 625, 748, 824, 867, 911, 920, 958, 988, 997, 1058, 1097, 1142, 1196, 1255, 1272, 1303, 1328, 1336, 1402, 1430, 1482, 1494, 1530, 1645, 1746, 1818, 3040, 3078, 3081, 3145, 3192, 3222, 3474, 3559, 3797
Zero-point energy: 93.1 kcal/mol
Entropy at 298.15 K (vibrations below 60 cm^-1 counted as 60): 391.6 J/(mol K)
Rotational constants (GHz): 2.168, 1.385, 0.943